Bond strengths (computed, isolated molecules, 298.15 K, some bonds left out, ±1.8 kJ/mol)

C#Cc1ncno1

bond  radicals formed     bond dissociation enthalpy (kJ/mol)
C-C   [C]#C + [c]1ncno1   598
C-H   [C]#Cc1ncno1 + [H]  564
C-H   C#Cc1n[c]no1 + [H]  499

C#Cc1ncns1

bond  radicals formed     bond dissociation enthalpy (kJ/mol)
C-C   [C]#C + [c]1ncns1   576
C-H   [C]#Cc1ncns1 + [H]  563
C-H   C#Cc1n[c]ns1 + [H]  476

C#Cc1ncon1

bond  radicals formed     bond dissociation enthalpy (kJ/mol)
C-C   [C]#C + [c]1ncon1   597
C-H   [C]#Cc1ncon1 + [H]  563
C-H   C#Cc1n[c]on1 + [H]  499

C#Cc1nn(C)nc1S

bond  radicals formed           bond dissociation enthalpy (kJ/mol)
C-C   [C]#C + Cn1n[c]c(S)n1     616
C-H   [C]#Cc1nn(C)nc1S + [H]    538
C-S   C#Cc1[c]nn(C)n1 + [SH]    399
C-H   C#Cc1nn([CH2])nc1S + [H]  393
C-N   C#CC1=N[N]N=C1S + [CH3]   370
S-H   C#Cc1nn(C)nc1[S] + [H]    340

C#Cc1nnc(O)s1

bond  radicals formed        bond dissociation enthalpy (kJ/mol)
C-C   [C]#C + Oc1nn[c]s1     577
C-H   [C]#Cc1nnc(O)s1 + [H]  551
C-O   C#Cc1nn[c]s1 + [OH]    478
O-H   C#Cc1nnc([O])s1 + [H]  348

C#Cc1nnco1

bond  radicals formed     bond dissociation enthalpy (kJ/mol)
C-C   [C]#C + [c]1nnco1   606
C-H   [C]#Cc1nnco1 + [H]  564
C-H   C#Cc1nn[c]o1 + [H]  506

C#Cc1nncs1

bond  radicals formed     bond dissociation enthalpy (kJ/mol)
C-C   [C]#C + [c]1nncs1   579
C-H   C#Cc1nn[c]s1 + [H]  475

C#Cc1nnnn1CO

bond  radicals formed          bond dissociation enthalpy (kJ/mol)
C-C   [C]#C + OCn1[c]nnn1      611
C-H   [C]#Cc1nnnn1CO + [H]     564
O-H   C#Cc1nnnn1C[O] + [H]     451
C-H   C#Cc1nnnn1[CH]O + [H]    400
C-N   C#CC1=NN=N[N]1 + [CH2]O  389
C-O   C#Cc1nnnn1[CH2] + [OH]   383